Oxime formation with NO by substituent, computed (isolated molecules, 298.15 K, from a machine-learned potential, ±0.6 kcal/mol):

substituent,molecule,product,reaction enthalpy (kcal/mol)
chloro,O=C(CCl)Cc1cccs1,ON=C(CCl)Cc1cccs1 + O,-12.4
trifluoromethoxy,O=C(COC(F)(F)F)Cc1cccs1,ON=C(COC(F)(F)F)Cc1cccs1 + O,-12.4
carboxy,O=C(O)CC(=O)Cc1cccs1,O=C(O)CC(Cc1cccs1)=NO + O,-11.9
methylthio,CSCC(=O)Cc1cccs1,CSCC(Cc1cccs1)=NO + O,-11.8
H,2-(2-oxopropyl)thiophene (CC(=O)Cc1cccs1),CC(Cc1cccs1)=NO + O,-11.6
4-aminophenyl,Nc1ccc(CC(=O)Cc2cccs2)cc1,Nc1ccc(CC(Cc2cccs2)=NO)cc1 + O,-11.3
cyclopropyl,O=C(Cc1cccs1)CC1CC1,ON=C(Cc1cccs1)CC1CC1 + O,-11.2
trimethylsilyl,C[Si](C)(C)CC(=O)Cc1cccs1,C[Si](C)(C)CC(Cc1cccs1)=NO + O,-11.0